Distorted molecules, computed positions (Å), relaxed positions (Å), forces (meV/Å, ±9) and work on the way back, half of force times distance (meV). Atoms in the order of the SMILES, hydrogens last

C=CCCC(=O)C=[N+]=[N-]

atom x y z x0 y0 z0 Fx Fy Fz work
C1 0.446 -0.471 2.829 0.506 -0.476 2.888 446 1264 11214 341
C2 0.705 -0.692 1.656 0.722 -0.667 1.587 69 -978 -9050 301
C3 -0.357 -1.098 0.621 -0.327 -1.144 0.631 1670 -3286 166 101
C4 -0.651 -0.081 -0.454 -0.662 -0.106 -0.435 -3807 -2388 1647 66
C5 0.379 0.163 -1.352 0.470 0.111 -1.421 8956 -2139 -5169 641
O6 1.578 -0.565 -1.471 1.463 -0.593 -1.444 -5929 3157 1341 315
C7 0.319 1.185 -2.374 0.329 1.194 -2.381 -1214 26 808 -9
N8 -0.811 1.947 -2.390 -0.739 1.950 -2.360 9141 -6258 -196 317
N9 -1.613 2.640 -2.381 -1.673 2.588 -2.316 -7814 6078 15 77
H10 -0.477 -0.770 3.396 -0.461 -0.674 3.331 753 651 -957 68
H11 1.357 -0.151 3.577 1.289 -0.124 3.543 -2402 -673 -1820 104
H12 1.658 -0.494 1.209 1.699 -0.467 1.167 460 81 -49 12
H13 0.005 -2.108 0.169 0.016 -2.051 0.133 -264 1848 208 47
H14 -1.240 -1.476 1.119 -1.236 -1.388 1.184 -525 669 295 38
H15 -0.878 0.813 0.054 -0.918 0.849 0.033 -594 1418 517 32
H16 -1.635 -0.422 -0.987 -1.541 -0.414 -1.007 1728 736 607 78
H17 1.115 1.444 -3.080 1.064 1.415 -3.135 -670 -206 423 8

Sum of the work: 2538 meV. Energy above the relaxed shape: 2662 meV

Clc1ccon1

atom x y z x0 y0 z0 Fx Fy Fz work
Cl1 -1.385 2.053 -1.033 -1.442 2.034 -0.949 -1371 2013 -1215 -31
C2 -0.666 0.833 -0.259 -0.684 0.726 -0.168 -3493 -3324 4699 423
C3 0.452 0.205 -0.649 0.502 0.065 -0.579 1080 -4347 5205 513
C4 0.835 -0.765 0.260 0.654 -0.878 0.378 -2365 -1994 5306 640
O5 -0.364 -0.738 1.442 -0.335 -0.802 1.281 934 1798 -5601 407
N6 -1.325 0.174 0.833 -1.196 0.230 0.927 3055 1367 -786 198
H7 1.104 0.282 -1.345 1.113 0.270 -1.436 3555 1512 -5122 240
H8 1.507 -1.668 0.788 1.387 -1.645 0.548 -1394 2976 -2487 416

Sum of the work: 2807 meV. Energy above the relaxed shape: 3215 meV

C[S@@](=O)c1ccc(-c2cccs2)cc1

atom x y z x0 y0 z0 Fx Fy Fz work
C1 4.277 -0.475 -0.722 4.244 -0.472 -0.688 -2563 -161 121 44
S2 3.709 -0.142 1.000 3.694 -0.167 0.998 -1733 -7073 -1861 103
O3 4.076 1.146 1.328 4.084 1.226 1.315 1715 6549 1483 259
C4 1.953 -0.177 0.631 1.943 -0.150 0.627 -358 1582 -200 24
C5 1.301 1.117 0.578 1.287 1.072 0.607 -1266 -4777 -119 115
C6 -0.062 1.074 0.363 -0.074 1.107 0.340 -2736 1955 -1084 61
C7 -0.892 -0.072 0.035 -0.792 -0.072 0.114 9271 -383 2969 581
C8 -2.201 -0.034 -0.110 -2.234 -0.014 -0.145 -6774 1547 -1053 146
C9 -3.111 0.993 0.298 -3.128 0.941 0.269 431 -3920 -1960 127
C10 -4.402 0.679 -0.120 -4.455 0.686 -0.166 -3211 651 -662 103
C11 -4.517 -0.484 -0.894 -4.549 -0.459 -0.904 -2209 495 -219 43
S12 -3.026 -1.212 -1.078 -3.030 -1.226 -1.075 839 -370 133 1
C13 -0.130 -1.270 0.208 -0.111 -1.294 0.153 -1419 -1737 -1559 50
C14 1.235 -1.364 0.445 1.251 -1.337 0.412 1289 -96 35 8
H15 3.888 0.383 -1.335 3.889 0.345 -1.312 582 -986 357 23
H16 3.867 -1.484 -1.023 3.850 -1.428 -1.030 372 1236 147 31
H17 5.318 -0.527 -0.617 5.331 -0.495 -0.665 1519 122 -246 18
H18 1.817 1.976 0.772 1.855 1.973 0.796 1217 2051 418 25
H19 -0.663 2.048 0.320 -0.586 2.059 0.293 1209 -1156 123 39
H20 -2.829 1.741 0.924 -2.849 1.781 0.886 625 2104 1530 7
H21 -5.360 1.314 0.049 -5.300 1.316 0.064 2011 -1095 -88 59
H22 -5.475 -0.923 -1.394 -5.425 -0.889 -1.358 2085 973 1146 89
H23 -0.653 -2.236 -0.021 -0.657 -2.216 0.006 392 895 476 15
H24 1.814 -2.360 0.451 1.764 -2.289 0.462 -1287 1596 115 89

Sum of the work: 2058 meV. Energy above the relaxed shape: 1992 meV